Relaxed molecules, calculated positions (Å). Atoms in no particular order

29
C8H17NO2S
H 1.518 -0.409 1.126
O -0.765 -1.825 1.100
H -1.566 -0.062 -1.374
H -2.347 -2.237 -2.188
H 2.257 1.116 1.628
H -0.230 2.433 2.817
H -0.235 2.259 -0.913
H -1.908 1.146 0.602
C 0.555 1.664 -0.450
H 0.919 3.232 1.741
H 1.194 -1.499 -0.826
H 1.473 2.253 -0.487
C 0.205 1.329 0.998
C 1.336 0.532 1.643
C -1.094 -0.834 0.470
H -0.801 3.224 1.343
S -0.058 -2.202 -2.728
C 0.009 2.632 1.772
H 1.143 -3.281 -0.973
O 0.025 -0.826 -3.287
H 2.185 -2.319 -2.063
H 1.099 0.292 2.680
C -1.464 -2.139 -1.560
H -1.391 0.413 2.124
H 0.706 0.777 -1.066
N -1.491 -0.909 -0.837
C -1.125 0.551 1.077
C 1.249 -2.342 -1.511
H -1.397 -2.971 -0.862

SMILES: C[S@](=O)CNC(=O)CC(C)(C)C

---

19
C7H9ClO2
H 0.963 -1.950 -1.486
C -1.432 2.631 -0.465
H -2.513 2.712 -0.432
C 2.429 -1.733 0.215
C 1.170 -1.679 -0.467
H 0.093 1.147 -0.743
O 0.877 -0.967 1.626
H 3.376 -2.054 -0.177
C -1.185 -0.913 0.346
H -1.565 -1.335 -0.590
C -0.997 1.202 -0.681
H -1.413 0.816 -1.617
O -1.488 0.470 0.422
H 2.810 -1.148 2.335
H -1.008 3.031 0.450
C 0.266 -1.210 0.432
Cl -0.855 3.639 -1.817
H -1.716 -1.370 1.178
C 2.187 -1.288 1.471

SMILES: ClCCOCc1ccco1

---

14
C4H6N2O2
N -0.673 -0.873 1.562
H -0.662 -0.080 -2.874
H -0.101 1.243 2.894
O 0.701 1.077 -0.967
H 1.491 1.184 2.126
C 0.421 1.263 1.940
H -0.622 -1.860 -2.753
C -0.070 0.167 1.047
O -0.367 -0.913 -0.997
H 0.233 2.220 1.460
C 0.137 0.178 -0.388
C -0.175 -0.934 -2.414
H 0.886 -0.909 -2.653
N -1.200 -1.766 2.017

SMILES: COC(=O)C(C)=[N+]=[N-]

---

30
C11H17NO
H -2.924 -2.048 -2.378
O 0.320 -1.960 -0.014
H -0.503 -1.831 -1.897
C 1.638 0.090 0.018
N 1.769 4.183 0.999
C 2.136 1.024 -0.883
H 2.463 4.718 0.504
C 1.255 1.887 1.595
H 0.793 -0.169 1.969
H -2.430 -0.458 1.008
H 0.900 2.223 2.561
H -4.097 -2.052 -1.060
C 1.767 2.821 0.688
C -2.038 -2.052 -0.392
C -2.359 -1.547 1.008
H -1.954 -3.141 -0.366
C 1.197 0.543 1.262
C 2.208 2.374 -0.556
C -3.131 -1.663 -1.379
H 2.475 0.697 -1.858
H -3.312 -1.948 1.355
H -3.215 -0.577 -1.448
C 1.573 -1.378 -0.319
H 1.813 -1.522 -1.380
H -1.584 -1.837 1.715
H 2.594 3.086 -1.274
H -0.744 -0.406 -0.868
H 2.300 -1.937 0.269
H 1.794 4.380 1.985
C -0.708 -1.502 -0.869

SMILES: CC(C)COCc1ccc(N)cc1

---

15
C5H5NO4
C 1.764 0.164 -0.657
C -0.487 0.441 0.164
O -1.339 -1.256 -1.364
H -1.084 1.267 -0.230
O -0.888 0.192 2.508
H 1.127 1.926 0.374
O 2.937 0.255 -0.889
C -1.240 -0.067 1.393
H 1.187 -1.263 -2.117
O -2.340 -0.773 1.131
C -0.412 -0.597 -0.944
H 1.295 0.511 1.400
C 0.957 0.854 0.423
H -2.363 -1.002 0.184
N 0.883 -0.654 -1.374

SMILES: O=C1C[C@H](C(=O)O)C(=O)N1

---

16
C5H9FSi
H -1.636 1.222 1.318
C 0.287 -0.729 1.547
H 0.040 -0.208 -1.573
Si -1.120 0.053 0.573
C -0.549 0.597 -1.129
H 1.664 -3.582 -0.406
C 0.849 -1.853 0.813
H -0.085 -1.059 2.518
H -1.426 0.738 -1.766
C 0.244 1.884 -1.117
H -0.378 2.733 -0.836
H 0.721 2.088 -2.075
C 1.271 -2.769 0.152
H 1.053 0.027 1.723
H -2.201 -0.941 0.426
F 1.266 1.799 -0.169

SMILES: C#CC[SiH2]CCF

---

22
C9H10O2S
H 3.044 -3.140 2.145
H -0.612 3.233 -1.873
H -1.139 1.276 0.890
H -2.275 3.878 -2.010
C 0.506 -0.938 0.208
H 1.167 -2.002 -1.531
C -1.148 0.906 -0.126
S -2.278 1.711 -1.193
O -2.246 1.062 -2.471
H -1.493 3.791 -0.410
H 1.666 -1.474 3.353
H 2.792 -3.401 -0.303
C 0.655 -0.800 1.592
O -3.515 1.859 -0.483
H 0.053 -0.085 2.134
C 2.196 -2.673 0.230
C 2.338 -2.526 1.604
H -0.549 -0.395 -1.618
C -1.578 3.321 -1.387
C 1.283 -1.887 -0.462
C -0.429 -0.127 -0.574
C 1.563 -1.588 2.283

SMILES: CS(=O)(=O)/C=C/c1ccccc1

---

24
C10H10BClO2
C 3.376 -1.111 -1.244
H 4.139 -1.803 -1.569
H -3.681 0.331 0.029
C 1.436 0.693 -0.394
C -0.253 -0.396 -1.908
H 2.981 1.529 0.848
C 3.680 -0.142 -0.296
H -2.127 0.601 3.949
H -2.335 -0.312 -1.866
C -1.430 -0.223 -1.275
H 0.699 1.420 -0.087
O -4.206 0.755 2.814
Cl 5.282 -0.055 0.352
C -2.823 0.278 0.697
H -0.286 -0.666 -2.958
B -2.997 0.503 2.224
H -0.758 -0.043 0.791
H -4.933 0.778 2.193
O -1.898 0.454 3.028
C 2.090 -1.169 -1.761
C -1.622 0.019 0.142
H 1.850 -1.920 -2.501
C 1.093 -0.287 -1.332
C 2.721 0.768 0.127

SMILES: OB(O)/C=C/C=C\c1ccc(Cl)cc1